# Computed tautomers (gas phase, 298.15 K, ±0.5 kcal/mol)

tautomer A        tautomer B        ΔH (A to B) (kcal/mol)  ΔG (A to B) (kcal/mol)
CCCNC(O)=CC(=O)O  CCCNC(=O)CC(=O)O  -6.8                    -7.2
CCCNC(=O)C=C(O)O  CCCNC(=O)CC(=O)O  -8.8                    -9.2
CCCN=C(O)CC(=O)O  CCCNC(=O)CC(=O)O  -14.2                   -14.1
CCCN=C(O)C=C(O)O  CCCNC(=O)CC(=O)O  -23.4                   -23.6